## Isomers (calculated, gas phase, 298.15 K, machine-learned potential, ±0.3 kcal/mol)

### C10H7F3N4O3

isomer: relative enthalpy (kcal/mol)
Oc1cccc(C/C(=N\c2nnon2)OC(F)(F)F)c1: 0.0
Oc1cccc(C/C(=N/c2nnon2)OC(F)(F)F)c1: 3.7

### C7H14N2O2

CN[C@H]1CCNC[C@@H]1C(=O)O: 0.0
CN[C@H]1CCNC[C@H]1C(=O)O: 0.6

### C5H9NO3S

C=CN[C@H](C(=O)O)[S@@](C)=O: 0.0
C=CN[C@H](C(=O)O)[S@](C)=O: 2.9

### C14H16N6O4

CN(C)CC(=O)c1cnc2cnc(O)nc2c1NC(=O)C/C=N\O: 0.0
CN(C)CC(=O)c1cnc2cnc(O)nc2c1NC(=O)C/C=N/O: 0.7